Bonds broken and formed, computed (gas phase, 298.15 K, bond dissociation enthalpies in kcal/mol, ±0.6 kcal/mol):

Cc1ccc(CC(=O)C(O)CC(=O)O)cc1 + hydrogen bromide, Br -> Cc1ccc(CC(=O)Br)cc1 + O=C(O)CCO: ΔH 3.0 kcal/mol
  broken: C-C in Cc1ccc(CC(=O)C(O)CC(=O)O)cc1 80.5, Br-H in hydrogen bromide, Br 87.2
  formed: C-Br in Cc1ccc(CC(=O)Br)cc1 69.6, C-H in O=C(O)CCO 95.1

COC(=O)c1cnccc1F + hydrogen chloride, Cl -> COC(=O)c1cncc(Cl)c1F + hydrogen, [H][H]: ΔH 18.7 kcal/mol
  broken: C-H in COC(=O)c1cnccc1F 115.9, Cl-H in hydrogen chloride, Cl 103.0
  formed: C-Cl in COC(=O)c1cncc(Cl)c1F 96.1, H-H in hydrogen, [H][H] 104.1

COC(=O)C[Si](C)(C)c1cc(Br)c2scnc2c1 + hydrogen, [H][H] -> C[Si](C)(CC(=O)O)c1cc(Br)c2scnc2c1 + methane, C: ΔH -21.7 kcal/mol
  broken: O-C in COC(=O)C[Si](C)(C)c1cc(Br)c2scnc2c1 87.5, H-H in hydrogen, [H][H] 104.1
  formed: O-H in C[Si](C)(CC(=O)O)c1cc(Br)c2scnc2c1 108.6, C-H in methane, C 104.7

C=CCCC(=C=O)C(F)F + chlorine, ClCl -> vinyl chloride, C=CCl + O=C=C(CCCl)C(F)F: ΔH -21.2 kcal/mol
  broken: C-C in C=CCCC(=C=O)C(F)F 101.1, Cl-Cl in chlorine, ClCl 57.8
  formed: C-Cl in vinyl chloride, C=CCl 94.6, C-Cl in O=C=C(CCCl)C(F)F 85.5

CN(C)CCc1cccc(O)c1 + hydrogen sulfide, S -> Oc1cccc(CS)c1 + trimethylamine, CN(C)C: ΔH 5.1 kcal/mol
  broken: C-C in CN(C)CCc1cccc(O)c1 69.0, S-H in hydrogen sulfide, S 90.9
  formed: C-S in Oc1cccc(CS)c1 62.4, C-H in trimethylamine, CN(C)C 92.4